Tautomeric equilibria (calculated, gas phase, 298.15 K, ±1 to 3 kJ/mol)

tautomer A: tautomer B; ΔH (A to B) (kJ/mol); ΔG (A to B) (kJ/mol)
C=CCC(=O)Nc1cccc(C)c1: C=CC=C(O)Nc1cccc(C)c1; 80.9; 80.7
C=CCC(=O)Nc1cccc(C)c1: C=CCC(O)=Nc1cccc(C)c1; 46.1; 47.5
CC(=O)C1C=C(C#N)C1: C=C(O)C1=CC(C#N)C1; 34.1; 37.1
CC(=O)C1C=C(C#N)C1: C=C(O)C1C=C(C#N)C1; 43.5; 46.4
CC(=O)C1C=C(C#N)C1: CC(O)=C1C=C(C#N)C1; 28.3; 30.2
CC(=O)C1C=C(C#N)C1: CC(=O)C1=CC(C#N)C1; -4.0; -4.8
CS(=O)(=O)CC(=O)c1cccc(C(=O)O)c1: CS(=O)(=O)C=C(O)c1cccc(C(=O)O)c1; 13.6; 15.0
OB(O)C1C=C1S: OB(O)C1=C(S)C1; -23.4; -24.0
OB(O)C1C=C1S: OB(O)C1CC1=S; -64.8; -61.7
O=C1CC1S: OC1C=C1S; 62.4; 61.8
O=C1CC1S: OC1=C(S)C1; 84.5; 83.2
O=C1CC1S: OC1CC1=S; 37.3; 38.2
O=C1CC1S: OC1=CC1S; 82.5; 80.9
COCC(=O)CN(C)C: COC=C(O)CN(C)C; 28.5; 29.8
COCC(=O)CN(C)C: COCC(O)=CN(C)C; 21.0; 19.4